Calculated forces (±0.009 eV/Å), one bond to hydrogen stretched or pressed. Atoms in the order of the SMILES, hydrogens last

molecule	bond	relaxed length (Å)	length (Å)	force on H, away from its neighbour (eV/Å)	energy above the relaxed shape (eV)
CCc1ccc(-c2ccc(OC)cc2)o1	C5–H22	1.076	1.291	-4.353	0.573